**Computed conformers (gas phase, atoms numbered as in the SMILES, hydrogens last, ±0.1 kcal/mol)**

**NS(=O)(=O)[C@]1(F)C[C@@H]2CC[C@H](Oc3ccccn3)C[C@H]2C1**

| conformer | shape | relative energy (kcal/mol) |
| --- | --- | --- |
| 1 | H22-N1-S2-O3 177°; N1-S2-C5-F6 -52°; C10-C11-O12-C13 159°; C11-O12-C13-C14 178°; C7 on C8 equatorial; O12 on C11 axial; C21 on C20 equatorial | 0.00 |
| 2 | H22-N1-S2-O3 120°; N1-S2-C5-F6 -57°; C10-C11-O12-C13 80°; C11-O12-C13-C14 -178°; C7 on C8 equatorial; O12 on C11 axial; C21 on C20 equatorial | 0.16 |
| 3 | H22-N1-S2-O3 -123°; N1-S2-C5-F6 64°; C10-C11-O12-C13 160°; C11-O12-C13-C14 177°; C7 on C8 equatorial; O12 on C11 axial; C21 on C20 equatorial | 0.17 |
| 4 | H22-N1-S2-O3 -46°; N1-S2-C5-F6 58°; C10-C11-O12-C13 159°; C11-O12-C13-C14 178°; C7 on C8 equatorial; O12 on C11 axial; C21 on C20 equatorial | 0.25 |
| 5 | H22-N1-S2-O3 -178°; N1-S2-C5-F6 58°; C10-C11-O12-C13 79°; C11-O12-C13-C14 -177°; C7 on C8 equatorial; O12 on C11 axial; C21 on C20 equatorial | 0.32 |

**O=C(CCO)c1cccc(O)c1**

| conformer | shape | relative energy (kcal/mol) |
| --- | --- | --- |
| 1 | O1-C2-C3-C4 3°; C2-C3-C4-O5 -64°; C3-C4-O5-H17 67°; O1-C2-C6-C7 178°; C9-C10-O11-H21 -180°; hydrogen bond O5-H···O1 2.15 Å | 0.00 |
| 2 | O1-C2-C3-C4 -1°; C2-C3-C4-O5 63°; C3-C4-O5-H17 -67°; O1-C2-C6-C7 -179°; C9-C10-O11-H21 0°; hydrogen bond O5-H···O1 2.15 Å | 0.79 |
| 3 | O1-C2-C3-C4 3°; C2-C3-C4-O5 -64°; C3-C4-O5-H17 67°; O1-C2-C6-C7 -4°; C9-C10-O11-H21 179°; hydrogen bond O5-H···O1 2.16 Å | 0.94 |
| 4 | O1-C2-C3-C4 0°; C2-C3-C4-O5 -180°; C3-C4-O5-H17 -179°; O1-C2-C6-C7 1°; C9-C10-O11-H21 0° | 3.25 |
| 5 | O1-C2-C3-C4 0°; C2-C3-C4-O5 -180°; C3-C4-O5-H17 180°; O1-C2-C6-C7 179°; C9-C10-O11-H21 0° | 3.27 |

**CC(C)(C)c1cc(N)nc(CO)c1**

| conformer | shape | relative energy (kcal/mol) |
| --- | --- | --- |
| 1 | C1-C2-C5-C6 -1°; C6-C7-N8-H24 -163°; N9-C10-C11-O12 -11°; C10-C11-O12-H28 11°; hydrogen bond O12-H···N9 1.98 Å | 0.00 |
| 2 | C1-C2-C5-C6 59°; C6-C7-N8-H24 28°; N9-C10-C11-O12 -2°; C10-C11-O12-H28 1°; hydrogen bond O12-H···N9 1.97 Å | 0.16 |
| 3 | C1-C2-C5-C6 179°; C6-C7-N8-H24 163°; N9-C10-C11-O12 179°; C10-C11-O12-H28 179° | 2.46 |

**CC(C)(C)N1CC[C@H]([N+](=O)[O-])CC1=O**

| conformer | shape | relative energy (kcal/mol) |
| --- | --- | --- |
| 1 | C1-C2-N5-C6 -23°; C7-C8-N9-O10 -97° | 0.00 |
| 2 | C1-C2-N5-C6 21°; C7-C8-N9-O10 -57° | 0.66 |
| 3 | C1-C2-N5-C6 -123°; C7-C8-N9-O10 133° | 1.46 |

**CN(C)[C@H]1CCC[C@H](Cc2ccccc2)C1**

| conformer | shape | relative energy (kcal/mol) |
| --- | --- | --- |
| 1 | C1-N2-C4-C5 60°; C7-C8-C9-C10 174°; C8-C9-C10-C11 -71°; N2 on C4 axial; C9 on C8 equatorial | 0.00 |
| 2 | C1-N2-C4-C5 61°; C7-C8-C9-C10 61°; C8-C9-C10-C11 70°; N2 on C4 axial; C9 on C8 equatorial | 0.77 |
| 3 | C1-N2-C4-C5 63°; C7-C8-C9-C10 65°; C8-C9-C10-C11 -100°; N2 on C4 axial; C9 on C8 equatorial | 0.83 |
| 4 | C1-N2-C4-C5 59°; C7-C8-C9-C10 -64°; C8-C9-C10-C11 89°; N2 on C4 axial; C9 on C8 equatorial | 1.34 |

**CC(C)[C@]1(F)CC[C@H]2OCCCCC[C@@H]2O1**

| conformer | shape | relative energy (kcal/mol) |
| --- | --- | --- |
| 1 | C1-C2-C4-F5 -175°; C2 on C4 equatorial; F5 on C4 axial; O9 on C8 equatorial; C14 on C15 equatorial | 0.00 |
| 2 | C1-C2-C4-F5 -57°; C2 on C4 equatorial; F5 on C4 axial; O9 on C8 equatorial; C14 on C15 equatorial | 0.12 |
| 3 | C1-C2-C4-F5 -175°; C2 on C4 equatorial; F5 on C4 axial; O9 on C8 equatorial; C14 on C15 equatorial | 1.63 |
| 4 | C1-C2-C4-F5 -57°; C2 on C4 equatorial; F5 on C4 axial; O9 on C8 equatorial; C14 on C15 equatorial | 1.80 |
| 5 | C1-C2-C4-F5 -60°; C2 on C4 equatorial; F5 on C4 axial; O9 on C8 equatorial; C14 on C15 equatorial | 1.88 |